Conformers, computed (gas phase, atoms numbered as in the SMILES, hydrogens last, from a machine-learned potential, ±0.4 kJ/mol)

**Cc1cccc(S(=O)(=O)NCS)c1**

conformer  shape                                                                           energy above the lowest (kJ/mol)
1          C5-C6-S7-O8 13°; C6-S7-N10-C11 89°; S7-N10-C11-S12 84°; N10-C11-S12-H23 -66°    0.0
2          C5-C6-S7-O8 170°; C6-S7-N10-C11 -86°; S7-N10-C11-S12 -84°; N10-C11-S12-H23 65°  0.1
3          C5-C6-S7-O8 -28°; C6-S7-N10-C11 63°; S7-N10-C11-S12 175°; N10-C11-S12-H23 -64°  2.2
4          C5-C6-S7-O8 -27°; C6-S7-N10-C11 63°; S7-N10-C11-S12 175°; N10-C11-S12-H23 -65°  2.3
5          C5-C6-S7-O8 -38°; C6-S7-N10-C11 83°; S7-N10-C11-S12 -179°; N10-C11-S12-H23 63°  6.4

**CC[C@@]12CCCC[C@@H]1CS[C@H](NC1CCC1)C2**

conformer  shape                                                                                                                                                                                               energy above the lowest (kJ/mol)
1          C1-C2-C3-C4 64°; S10-C11-N12-C13 157°; C11-N12-C13-C14 -82°; C2 on C3 equatorial; C17 on C3 axial; C9 on C8 equatorial; C2 on C3 axial; C4 on C3 equatorial; C7 on C8 axial; N12 on C11 equatorial  0.0
2          C1-C2-C3-C4 63°; S10-C11-N12-C13 110°; C11-N12-C13-C14 51°; C2 on C3 equatorial; C17 on C3 axial; C9 on C8 equatorial; C2 on C3 axial; C4 on C3 equatorial; C7 on C8 axial; N12 on C11 equatorial   1.3
3          C1-C2-C3-C4 57°; S10-C11-N12-C13 62°; C11-N12-C13-C14 -81°; C2 on C3 axial; C17 on C3 equatorial; C9 on C8 axial; C2 on C3 equatorial; C4 on C3 axial; C7 on C8 equatorial; N12 on C11 axial        1.7
4          C1-C2-C3-C4 -70°; S10-C11-N12-C13 82°; C11-N12-C13-C14 171°; C2 on C3 equatorial; C17 on C3 axial; C9 on C8 equatorial; C2 on C3 axial; C4 on C3 equatorial; C7 on C8 axial; N12 on C11 equatorial  5.5
5          C1-C2-C3-C4 47°; S10-C11-N12-C13 168°; C11-N12-C13-C14 81°                                                                                                                                          9.4

**CC[C@@]12CCCC[C@H]1CS[C@@H](NC1CCC1)C2**

conformer  shape                                                           energy above the lowest (kJ/mol)
1          C1-C2-C3-C4 48°; S10-C11-N12-C13 52°; C11-N12-C13-C14 171°      0.0
2          C1-C2-C3-C4 58°; S10-C11-N12-C13 -160°; C11-N12-C13-C14 72°     5.6
3          C1-C2-C3-C4 70°; S10-C11-N12-C13 -63°; C11-N12-C13-C14 -74°     6.2
4          C1-C2-C3-C4 71°; S10-C11-N12-C13 -62°; C11-N12-C13-C14 -174°    6.9
5          C1-C2-C3-C4 -171°; S10-C11-N12-C13 -164°; C11-N12-C13-C14 175°  13.2

**CC[C@@]12CCCC[C@H]1CS[C@H](NC1CCC1)C2**

conformer  shape                                                                                                                                                                                                    energy above the lowest (kJ/mol)
1          C1-C2-C3-C4 62°; S10-C11-N12-C13 64°; C11-N12-C13-C14 170°; C2 on C3 axial; C17 on C3 equatorial; C9 on C8 equatorial; C2 on C3 axial; C4 on C3 equatorial; C7 on C8 equatorial; N12 on C11 equatorial   0.0
2          C1-C2-C3-C4 62°; S10-C11-N12-C13 163°; C11-N12-C13-C14 78°; C2 on C3 axial; C17 on C3 equatorial; C9 on C8 equatorial; C2 on C3 axial; C4 on C3 equatorial; C7 on C8 equatorial; N12 on C11 equatorial   8.4
3          C1-C2-C3-C4 68°; S10-C11-N12-C13 159°; C11-N12-C13-C14 -65°; C2 on C3 axial; C17 on C3 equatorial; C9 on C8 equatorial; C2 on C3 axial; C4 on C3 equatorial; C7 on C8 equatorial; N12 on C11 equatorial  10.8
4          C1-C2-C3-C4 64°; S10-C11-N12-C13 74°; C11-N12-C13-C14 166°; C2 on C3 axial; C17 on C3 equatorial; C9 on C8 equatorial; C2 on C3 axial; C4 on C3 equatorial; C7 on C8 equatorial; N12 on C11 equatorial   12.0
5          C1-C2-C3-C4 60°; S10-C11-N12-C13 -81°; C11-N12-C13-C14 -84°; C2 on C3 axial; C17 on C3 equatorial; C9 on C8 equatorial; C2 on C3 axial; C4 on C3 equatorial; C7 on C8 equatorial; N12 on C11 equatorial  13.6

**COC(=O)c1cn(C[C@@H](O)[C@@H](C)N2CCN(C(C)C)C2)cn1**

conformer  shape                                                                                                                          energy above the lowest (kJ/mol)
1          C1-O2-C3-O4 0°; O2-C3-C5-C6 -179°; C6-N7-C8-C9 -107°; N7-C8-C9-O10 -69°; C8-C9-O10-H30 151°; hydrogen bond O10-H···N13 2.03 Å  0.0
2          C1-O2-C3-O4 0°; O2-C3-C5-C6 -179°; C6-N7-C8-C9 -107°; N7-C8-C9-O10 -72°; C8-C9-O10-H30 153°; hydrogen bond O10-H···N13 2.01 Å  5.0
3          C1-O2-C3-O4 0°; O2-C3-C5-C6 0°; C6-N7-C8-C9 -108°; N7-C8-C9-O10 -71°; C8-C9-O10-H30 154°; hydrogen bond O10-H···N13 2.02 Å     15.7
4          C1-O2-C3-O4 0°; O2-C3-C5-C6 180°; C6-N7-C8-C9 81°; N7-C8-C9-O10 67°; C8-C9-O10-H30 -72°                                        15.8
5          C1-O2-C3-O4 0°; O2-C3-C5-C6 0°; C6-N7-C8-C9 -106°; N7-C8-C9-O10 -70°; C8-C9-O10-H30 151°; hydrogen bond O10-H···N13 2.01 Å     20.2